## Computed heats of reaction (isolated molecules, 298.15 K, from a machine-learned potential, ±0.6 kcal/mol)

reaction: ΔH (kcal/mol); Gibbs energy of reaction (kcal/mol)
CN(C)c1nc(O)cs1 + ClCl ⇌ CN(CCl)c1nc(O)cs1 + Cl: -31.5; -30.6
CN(C)c1nc(O)cs1 + ClCl ⇌ CN(C)c1nc(O)c(Cl)s1 + Cl: -23.7; -23.4
CN(C)c1nc(S)cs1 + ClCl ⇌ CN(CCl)c1nc(S)cs1 + Cl: -31.4; -30.4
CN(C)c1nc(S)cs1 + O[N+](=O)[O-] ⇌ CN(C)c1nc(S)c([N+](=O)[O-])s1 + O: -30.1; -27.7
COC(=O)c1nccs1 + C ⇌ COC=O + Cc1nccs1: 4.5; 1.9
COC(=O)c1nccs1 + O ⇌ CO + O=C(O)c1nccs1: 3.3; 2.5